Electron affinities of radicals, computed (gas phase, 298.15 K, ±0.6 kcal/mol)

{"radical": "CC(=O)[CH]C(O)CCc1ccccc1", "anion": "CC(=O)[CH-]C(O)CCc1ccccc1", "electron_affinity_kcal_per_mol": 52.4}
{"radical": "[CH2]C(=O)CC(O)CCc1ccccc1", "anion": "[CH2-]C(=O)CC(O)CCc1ccccc1", "electron_affinity_kcal_per_mol": 57.2}
{"radical": "[CH2]C(=O)NC=CC#N", "anion": "[CH2-]C(=O)NC=CC#N", "electron_affinity_kcal_per_mol": 57.6}
{"radical": "CC(=O)CC([O])CCc1ccccc1", "anion": "CC(=O)CC([O-])CCc1ccccc1", "electron_affinity_kcal_per_mol": 61.7}
{"radical": "CC(=O)[N]C=CC#N", "anion": "CC(=O)[N-]C=CC#N", "electron_affinity_kcal_per_mol": 75.0}